Bonds broken and formed (computed, gas phase, 298.15 K, bond dissociation enthalpies in kJ/mol, ±1.6 kJ/mol)

COO + C → COC + O
Broken: O-O in COO 184, C-H in C 438
Formed: O-C in COC 349, O-H in O 496
ΔH = 622 - 845 = -223 kJ/mol